## Enthalpies of isomers (computed, gas phase, 298.15 K, ±0.9 kJ/mol)

### C7H8O2S

isomer	ΔH relative to the lowest isomer listed (kJ/mol)
CO[C@H]1O[C@@H]1c1cccs1	0
CO[C@H]1O[C@H]1c1cccs1	7

### C7H9FO3

isomer	ΔH relative to the lowest isomer listed (kJ/mol)
C=C[C@H](OC/C=C/F)C(=O)O	1
C=C[C@H](OC/C=C\F)C(=O)O	0

### C11H19F2NO

isomer	ΔH relative to the lowest isomer listed (kJ/mol)
CN1C[C@H]2CCC[C@H](CO)[C@H](C(F)F)[C@H]21	0
CN1C[C@H]2CCC[C@H](CO)[C@H](C(F)F)[C@@H]21	20
CN1C[C@H]2CCC[C@H](CO)[C@@H](C(F)F)[C@H]21	12
CN1C[C@H]2CCC[C@@H](CO)[C@H](C(F)F)[C@H]21	5

### C7H13NO

isomer	ΔH relative to the lowest isomer listed (kJ/mol)
C=C[C@H]1C[C@@H](OC)CN1	1
C=C[C@H]1C[C@H](OC)CN1	0